**Vibrations, calculated (gas phase, harmonic)**

C[S@@](=O)[C@@H]1N[C@H]1CCl, C4H8ClNOS

Harmonic vibrations (cm^-1): 52, 79, 122, 162, 210, 247, 309, 348, 383, 413, 526, 698, 704, 774, 833, 895, 941, 962, 979, 1017, 1056, 1098, 1122, 1155, 1172, 1270, 1283, 1302, 1315, 1335, 1455, 1469, 1471, 1498, 3045, 3097, 3150, 3154, 3160, 3162, 3168, 3418
Zero-point energy: 323 kJ/mol
Entropy at 298.15 K (vibrations below 60 cm^-1 counted as 60): 400.5 J/(mol K)
Rotational constants (GHz): 3.170, 0.683, 0.656

C[S@@](=O)[C@H]1N[C@@H]1CCl, C4H8ClNOS

Harmonic vibrations (cm^-1): 55, 73, 118, 189, 205, 223, 299, 358, 384, 440, 492, 698, 704, 768, 834, 892, 947, 960, 977, 1018, 1056, 1103, 1120, 1158, 1170, 1267, 1276, 1299, 1314, 1337, 1449, 1465, 1469, 1499, 3044, 3098, 3149, 3154, 3157, 3163, 3170, 3445
Zero-point energy: 323 kJ/mol
Entropy at 298.15 K (vibrations below 60 cm^-1 counted as 60): 400.8 J/(mol K)
Rotational constants (GHz): 2.505, 0.865, 0.712

C[S@@](=O)[C@H]1N[C@H]1CCl, C4H8ClNOS

Harmonic vibrations (cm^-1): 67, 104, 166, 193, 212, 241, 283, 349, 373, 430, 536, 669, 702, 760, 817, 874, 943, 950, 975, 1020, 1076, 1103, 1118, 1186, 1209, 1262, 1292, 1315, 1339, 1355, 1449, 1455, 1472, 1505, 3046, 3097, 3144, 3148, 3152, 3169, 3176, 3414
Zero-point energy: 324 kJ/mol
Entropy at 298.15 K (vibrations below 60 cm^-1 counted as 60): 393.1 J/(mol K)
Rotational constants (GHz): 2.080, 1.061, 0.861

C[S@@](=O)[C@@H]1N[C@@H]1CF, C4H8FNOS

Harmonic vibrations (cm^-1): 54, 63, 176, 199, 222, 262, 299, 340, 435, 491, 534, 673, 702, 832, 887, 950, 964, 996, 1030, 1054, 1090, 1107, 1129, 1198, 1247, 1284, 1300, 1335, 1354, 1404, 1456, 1471, 1473, 1532, 3046, 3073, 3141, 3151, 3157, 3162, 3164, 3387
Zero-point energy: 328 kJ/mol
Entropy at 298.15 K (vibrations below 60 cm^-1 counted as 60): 389.2 J/(mol K)
Rotational constants (GHz): 3.041, 1.191, 1.050

C[S@@](=O)[C@H]1N[C@@H]1Cc1ccccc1, C10H13NOS

Harmonic vibrations (cm^-1): 30, 35, 43, 97, 135, 188, 211, 221, 294, 337, 341, 369, 411, 429, 486, 516, 590, 629, 696, 708, 714, 759, 823, 838, 861, 896, 933, 946, 960, 976, 988, 1006, 1012, 1019, 1050, 1054, 1090, 1102, 1122, 1157, 1168, 1176, 1199, 1229, 1270, 1282, 1310, 1330, 1332, 1335, 1362, 1448, 1462, 1468, 1488, 1494, 1533, 1632, 1654, 3040, 3048, 3101, 3141, 3143, 3149, 3158, 3168, 3169, 3186, 3195, 3208, 3447
Zero-point energy: 559 kJ/mol
Entropy at 298.15 K (vibrations below 60 cm^-1 counted as 60): 467.7 J/(mol K)
Rotational constants (GHz): 1.272, 0.437, 0.388

C[S@@](=O)[C@@H]1N[C@@H]1Cl, C3H6ClNOS

Harmonic vibrations (cm^-1): 71, 128, 213, 235, 247, 329, 376, 475, 522, 628, 696, 750, 866, 888, 952, 972, 1084, 1089, 1101, 1167, 1199, 1284, 1332, 1337, 1346, 1456, 1474, 3044, 3150, 3159, 3163, 3200, 3365
Zero-point energy: 247 kJ/mol
Entropy at 298.15 K (vibrations below 60 cm^-1 counted as 60): 366.0 J/(mol K)
Rotational constants (GHz): 3.563, 1.293, 1.128